# Conformers, calculated (gas phase, atoms numbered as in the SMILES, hydrogens last, from a machine-learned potential, ±0.4 kJ/mol)

## O=C(CC1CC1)OCO

conformer: shape, energy above the lowest (kJ/mol)
1: O1-C2-C3-C4 -9°; C2-C3-C4-C5 -157°; O1-C2-O7-C8 1°; C2-O7-C8-O9 -67°; O7-C8-O9-H19 73°; hydrogen bond O9-H···O1 2.19 Å, 0.0
2: O1-C2-C3-C4 80°; C2-C3-C4-C5 29°; O1-C2-O7-C8 0°; C2-O7-C8-O9 -67°; O7-C8-O9-H19 74°; hydrogen bond O9-H···O1 2.20 Å, 3.6
3: O1-C2-C3-C4 -158°; C2-C3-C4-C5 -158°; O1-C2-O7-C8 -2°; C2-O7-C8-O9 68°; O7-C8-O9-H19 -73°; hydrogen bond O9-H···O1 2.19 Å, 4.5
4: O1-C2-C3-C4 -79°; C2-C3-C4-C5 -31°; O1-C2-O7-C8 3°; C2-O7-C8-O9 -68°; O7-C8-O9-H19 73°; hydrogen bond O9-H···O1 2.20 Å, 5.0
5: O1-C2-C3-C4 -4°; C2-C3-C4-C5 38°; O1-C2-O7-C8 1°; C2-O7-C8-O9 -68°; O7-C8-O9-H19 74°; hydrogen bond O9-H···O1 2.22 Å, 7.2

## NS(=O)(=O)[C@H]1CSCO1

1: H10-N1-S2-O3 -53°; N1-S2-C5-C6 -176°, 0.0
2: H10-N1-S2-O3 119°; N1-S2-C5-C6 178°, 1.2
3: H10-N1-S2-O3 -55°; N1-S2-C5-C6 -78°, 7.1
4: H10-N1-S2-O3 176°; N1-S2-C5-C6 -171°, 10.4
5: H10-N1-S2-O3 -9°; N1-S2-C5-C6 -179°, 11.2

## CC[C@H]1N[C@H]1S(C)(=O)=O

1: C1-C2-C3-N4 -160°; N4-C5-S6-C7 -95°, 0.0
2: C1-C2-C3-N4 80°; N4-C5-S6-C7 -96°, 2.0
3: C1-C2-C3-N4 77°; N4-C5-S6-C7 138°, 3.8
4: C1-C2-C3-N4 -176°; N4-C5-S6-C7 140°, 5.9

## O=Cc1cnnc(OC[C@]2(N(O)/C(S)=N/O)CCC[C@H](Cl)O2)n1

1: O1-C2-C3-C4 1°; N6-C7-O8-C9 -13°; C7-O8-C9-C10 -90°; O8-C9-C10-N11 -69°; C9-C10-N11-O12 -69°; C9 on C10 equatorial; N11 on C10 axial; Cl21 on C20 equatorial; hydrogen bond O12-H···N15 1.81 Å, 0.0
2: O1-C2-C3-C4 1°; N6-C7-O8-C9 173°; C7-O8-C9-C10 -90°; O8-C9-C10-N11 -61°; C9-C10-N11-O12 -69°; C9 on C10 equatorial; N11 on C10 axial; Cl21 on C20 equatorial; hydrogen bond O12-H···N15 1.80 Å, 1.3
3: O1-C2-C3-C4 1°; N6-C7-O8-C9 -10°; C7-O8-C9-C10 -99°; O8-C9-C10-N11 74°; C9-C10-N11-O12 -81°; C9 on C10 equatorial; N11 on C10 axial; Cl21 on C20 equatorial; hydrogen bond O12-H···N15 1.81 Å, 1.6
4: O1-C2-C3-C4 0°; N6-C7-O8-C9 -177°; C7-O8-C9-C10 175°; O8-C9-C10-N11 -41°; C9-C10-N11-O12 79°; C9 on C10 equatorial; N11 on C10 axial; Cl21 on C20 equatorial, 3.1
5: O1-C2-C3-C4 -1°; N6-C7-O8-C9 -178°; C7-O8-C9-C10 180°; O8-C9-C10-N11 -75°; C9-C10-N11-O12 176°; C9 on C10 axial; N11 on C10 equatorial; Cl21 on C20 axial, 10.4

## O=Cc1cnnc(OC[C@]2(N(O)/C(S)=N\O)CCC[C@H](Cl)O2)n1

1: O1-C2-C3-C4 0°; N6-C7-O8-C9 -6°; C7-O8-C9-C10 92°; O8-C9-C10-N11 -70°; C9-C10-N11-O12 -55°; hydrogen bond O12-H···N6 1.80 Å; hydrogen bond O16-H···O12 1.78 Å, 0.0
2: O1-C2-C3-C4 -1°; N6-C7-O8-C9 -2°; C7-O8-C9-C10 -178°; O8-C9-C10-N11 62°; C9-C10-N11-O12 62°; hydrogen bond O12-H···O16 1.98 Å, 3.7
3: O1-C2-C3-C4 0°; N6-C7-O8-C9 4°; C7-O8-C9-C10 167°; O8-C9-C10-N11 153°; C9-C10-N11-O12 -74°; C9 on C10 axial; N11 on C10 equatorial; Cl21 on C20 axial; hydrogen bond O12-H···O16 1.91 Å, 5.6
4: O1-C2-C3-C4 1°; N6-C7-O8-C9 -180°; C7-O8-C9-C10 -177°; O8-C9-C10-N11 87°; C9-C10-N11-O12 -59°; C9 on C10 equatorial; N11 on C10 axial; Cl21 on C20 equatorial; hydrogen bond O12-H···O16 1.88 Å, 6.3
5: O1-C2-C3-C4 1°; N6-C7-O8-C9 -179°; C7-O8-C9-C10 174°; O8-C9-C10-N11 167°; C9-C10-N11-O12 -70°; C9 on C10 equatorial; N11 on C10 axial; Cl21 on C20 equatorial; hydrogen bond O12-H···O16 1.97 Å, 15.0

## O=Cc1cnnc(OC[C@]2(N(O)/C(S)=N\O)CCC[C@@H](Cl)O2)n1

1: O1-C2-C3-C4 4°; N6-C7-O8-C9 160°; C7-O8-C9-C10 -90°; O8-C9-C10-N11 72°; C9-C10-N11-O12 -153°; C9 on C10 equatorial; N11 on C10 axial; Cl21 on C20 axial; hydrogen bond O16-H···O12 1.86 Å, 0.0
2: O1-C2-C3-C4 0°; N6-C7-O8-C9 1°; C7-O8-C9-C10 99°; O8-C9-C10-N11 47°; C9-C10-N11-O12 52°; C9 on C10 axial; N11 on C10 equatorial; Cl21 on C20 equatorial, 6.4
3: O1-C2-C3-C4 0°; N6-C7-O8-C9 3°; C7-O8-C9-C10 95°; O8-C9-C10-N11 41°; C9-C10-N11-O12 52°, 10.5
4: O1-C2-C3-C4 1°; N6-C7-O8-C9 6°; C7-O8-C9-C10 168°; O8-C9-C10-N11 -78°; C9-C10-N11-O12 -179°; C9 on C10 axial; N11 on C10 equatorial; Cl21 on C20 equatorial; hydrogen bond O12-H···O16 1.88 Å; hydrogen bond O16-H···O22 1.83 Å, 14.6
5: O1-C2-C3-C4 0°; N6-C7-O8-C9 -7°; C7-O8-C9-C10 -171°; O8-C9-C10-N11 70°; C9-C10-N11-O12 -77°; C9 on C10 axial; N11 on C10 equatorial; Cl21 on C20 equatorial; hydrogen bond O12-H···O16 1.92 Å, 20.6